Computed deprotonation enthalpies (isolated molecules, 298.15 K, machine-learned potential, ±1.9 kJ/mol)

**CC(=O)N(C)CC(C)C**

ion formed,atom,deprotonation enthalpy (kJ/mol)
[CH2-]C(=O)N(C)CC(C)C,C,1572

**CCC(N=O)[N+](=O)[O-]**

ion formed,atom,deprotonation enthalpy (kJ/mol)
CC[C-](N=O)[N+](=O)[O-],C,1342

**O=CC1CNCCO1**

ion formed,atom,deprotonation enthalpy (kJ/mol)
O=C[C-]1CNCCO1,C,1516
O=CC1C[N-]CCO1,N,1585

**CC(=O)C(O)CCl**

ion formed,atom,deprotonation enthalpy (kJ/mol)
[CH2-]C(=O)C(O)CCl,C,1467
CC(=O)C([O-])CCl,O,1494